Computed conformers (gas phase, atoms numbered as in the SMILES, hydrogens last, ±0.1 kcal/mol)

CC[C@@H](C)[C@@H]1O[C@H](B(O)O)[C@](C=O)([C@@H](CO)C(=O)O)[C@H]1C

conformer	shape	energy above the lowest (kcal/mol)
1	C1-C2-C3-C4 58°; C2-C3-C5-O6 177°; O6-C7-B8-O9 -167°; C7-B8-O9-H33 -177°; C7-B8-O10-H34 -13°	0.00
2	C1-C2-C3-C4 -60°; C2-C3-C5-O6 -79°; O6-C7-B8-O9 2°; C7-B8-O9-H33 -2°; C7-B8-O10-H34 14°; hydrogen bond O9-H···O6 2.04 Å; hydrogen bond O10-H···O18 1.80 Å	1.20
3	C1-C2-C3-C4 -64°; C2-C3-C5-O6 173°; O6-C7-B8-O9 179°; C7-B8-O9-H33 2°; C7-B8-O10-H34 0°; hydrogen bond O9-H···O18 2.01 Å; hydrogen bond O10-H···O6 2.07 Å	3.05
4	C1-C2-C3-C4 151°; C2-C3-C5-O6 -178°; O6-C7-B8-O9 138°; C7-B8-O9-H33 174°; C7-B8-O10-H34 177°	6.16
5	C1-C2-C3-C4 66°; C2-C3-C5-O6 -63°; O6-C7-B8-O9 -44°; C7-B8-O9-H33 179°; C7-B8-O10-H34 178°	7.72

CC[C@@H](C)C[C@@H](c1nn[nH]c1NC(C)=O)n1ncnn1

conformer	shape	energy above the lowest (kcal/mol)
1	C1-C2-C3-C4 64°; C2-C3-C5-C6 176°; C3-C5-C6-C7 -179°; C5-C6-C7-N8 -109°; N10-C11-N12-C13 3°; hydrogen bond N10-H···O15 2.07 Å; hydrogen bond N12-H···N17 2.06 Å	0.00
2	C1-C2-C3-C4 176°; C2-C3-C5-C6 -77°; C3-C5-C6-C7 64°; C5-C6-C7-N8 -110°; N10-C11-N12-C13 6°; hydrogen bond N10-H···O15 2.08 Å; hydrogen bond N12-H···N17 2.06 Å	0.98
3	C1-C2-C3-C4 177°; C2-C3-C5-C6 98°; C3-C5-C6-C7 71°; C5-C6-C7-N8 6°; N10-C11-N12-C13 -2°; hydrogen bond N10-H···O15 2.08 Å; hydrogen bond N12-H···N20 2.12 Å	2.18
4	C1-C2-C3-C4 176°; C2-C3-C5-C6 -174°; C3-C5-C6-C7 177°; C5-C6-C7-N8 4°; N10-C11-N12-C13 -3°; hydrogen bond N10-H···O15 2.08 Å; hydrogen bond N12-H···N17 2.12 Å	2.21
5	C1-C2-C3-C4 65°; C2-C3-C5-C6 -63°; C3-C5-C6-C7 161°; C5-C6-C7-N8 2°; N10-C11-N12-C13 -2°; hydrogen bond N10-H···O15 2.08 Å; hydrogen bond N12-H···N20 2.14 Å	2.75

CC[C@@H](C)C[C@H](c1nn[nH]c1NC(C)=O)n1ncnn1

conformer	shape	energy above the lowest (kcal/mol)
1	C1-C2-C3-C4 61°; C2-C3-C5-C6 61°; C3-C5-C6-C7 178°; C5-C6-C7-N8 110°; N10-C11-N12-C13 -5°; hydrogen bond N10-H···O15 2.07 Å; hydrogen bond N12-H···N17 2.06 Å	0.00
2	C1-C2-C3-C4 -62°; C2-C3-C5-C6 173°; C3-C5-C6-C7 -59°; C5-C6-C7-N8 108°; N10-C11-N12-C13 -4°; hydrogen bond N10-H···O15 2.08 Å; hydrogen bond N12-H···N17 2.05 Å	0.70
3	C1-C2-C3-C4 -67°; C2-C3-C5-C6 74°; C3-C5-C6-C7 -68°; C5-C6-C7-N8 112°; N10-C11-N12-C13 -5°; hydrogen bond N10-H···O15 2.07 Å; hydrogen bond N12-H···N20 2.04 Å	1.15
4	C1-C2-C3-C4 62°; C2-C3-C5-C6 63°; C3-C5-C6-C7 -177°; C5-C6-C7-N8 -2°; N10-C11-N12-C13 2°; hydrogen bond N10-H···O15 2.08 Å; hydrogen bond N12-H···N20 2.13 Å	1.15
5	C1-C2-C3-C4 66°; C2-C3-C5-C6 176°; C3-C5-C6-C7 -155°; C5-C6-C7-N8 -3°; N10-C11-N12-C13 2°; hydrogen bond N10-H···O15 2.08 Å; hydrogen bond N12-H···N20 2.11 Å	2.22

CC[C@@H](C)Cc1cc(CN)ccn1

conformer	shape	energy above the lowest (kcal/mol)
1	C1-C2-C3-C4 62°; C2-C3-C5-C6 172°; C3-C5-C6-C7 111°; C7-C8-C9-N10 151°; C8-C9-N10-H28 175°	0.00
2	C1-C2-C3-C4 63°; C2-C3-C5-C6 172°; C3-C5-C6-C7 113°; C7-C8-C9-N10 -87°; C8-C9-N10-H28 58°	0.17
3	C1-C2-C3-C4 64°; C2-C3-C5-C6 174°; C3-C5-C6-C7 119°; C7-C8-C9-N10 90°; C8-C9-N10-H28 59°	0.25
4	C1-C2-C3-C4 170°; C2-C3-C5-C6 172°; C3-C5-C6-C7 106°; C7-C8-C9-N10 85°; C8-C9-N10-H28 58°	0.35
5	C1-C2-C3-C4 175°; C2-C3-C5-C6 -61°; C3-C5-C6-C7 -92°; C7-C8-C9-N10 92°; C8-C9-N10-H28 58°	0.56